## Conformers (calculated, gas phase, atoms numbered as in the SMILES, hydrogens last, ±0.1 kcal/mol)

### COCC#CCOC(C)=O

conformer: shape | energy above the lowest (kcal/mol)
1: C1-O2-C3-C4 63°; C5-C6-O7-C8 -74°; C6-O7-C8-C9 176° | 0.00
2: C1-O2-C3-C4 -66°; C5-C6-O7-C8 -180°; C6-O7-C8-C9 180° | 0.28
3: C1-O2-C3-C4 66°; C5-C6-O7-C8 178°; C6-O7-C8-C9 180° | 0.29
4: C1-O2-C3-C4 66°; C5-C6-O7-C8 -179°; C6-O7-C8-C9 180° | 0.39
5: C1-O2-C3-C4 65°; C5-C6-O7-C8 179°; C6-O7-C8-C9 180° | 0.40

### COCC#CCOc1ccccc1

1: C1-O2-C3-C4 -66°; C5-C6-O7-C8 -70°; C6-O7-C8-C9 179° | 0.00
2: C1-O2-C3-C4 -65°; C5-C6-O7-C8 68°; C6-O7-C8-C9 -177° | 0.69
3: C1-O2-C3-C4 66°; C5-C6-O7-C8 -72°; C6-O7-C8-C9 -180° | 0.71
4: C1-O2-C3-C4 -66°; C5-C6-O7-C8 72°; C6-O7-C8-C9 178° | 0.73
5: C1-O2-C3-C4 66°; C5-C6-O7-C8 -73°; C6-O7-C8-C9 3° | 0.74

### COCC#CCSC

1: C1-O2-C3-C4 -65°; C5-C6-S7-C8 -59° | 0.00
2: C1-O2-C3-C4 -66°; C5-C6-S7-C8 -60° | 0.35
3: C1-O2-C3-C4 -66°; C5-C6-S7-C8 60° | 0.44
4: C1-O2-C3-C4 -66°; C5-C6-S7-C8 -61° | 0.59
5: C1-O2-C3-C4 -179°; C5-C6-S7-C8 61° | 1.25

### COCC#CC[N+](=O)[O-]

1: C1-O2-C3-C4 -67°; C5-C6-N7-O8 -12° | 0.00
2: C1-O2-C3-C4 -67°; C5-C6-N7-O8 -88° | 0.43
3: C1-O2-C3-C4 -67°; C5-C6-N7-O8 -95° | 0.62
4: C1-O2-C3-C4 180°; C5-C6-N7-O8 89° | 1.73

### COCC#CC[SiH3]

conformer: shape; energy above the lowest (kcal/mol)
1: C1-O2-C3-C4 -66°; 0.00
2: C1-O2-C3-C4 -66°; 0.28
3: C1-O2-C3-C4 -66°; 0.36
4: C1-O2-C3-C4 180°; 1.14
5: C1-O2-C3-C4 -178°; 1.42

### COCC#CCc1ccc(Cl)cc1

conformer: shape | energy above the lowest (kcal/mol)
1: C1-O2-C3-C4 65°; C5-C6-C7-C8 158° | 0.00
2: C1-O2-C3-C4 64°; C5-C6-C7-C8 77° | 0.30
3: C1-O2-C3-C4 65°; C5-C6-C7-C8 -95° | 0.44
4: C1-O2-C3-C4 -66°; C5-C6-C7-C8 -91° | 0.60
5: C1-O2-C3-C4 66°; C5-C6-C7-C8 96° | 0.65